Conformers, calculated (gas phase, atoms numbered as in the SMILES, hydrogens last, ±0.4 kJ/mol)

**Cc1ocnc1[C@H](CCc1nncc2c1CCO2)NN**

conformer	shape	relative energy (kJ/mol)
1	N5-C6-C7-C8 -45°; C6-C7-C8-C9 -80°; C7-C8-C9-C10 55°; C8-C9-C10-N11 -104°; C6-C7-N19-N20 -175°	0.00
2	N5-C6-C7-C8 -127°; C6-C7-C8-C9 68°; C7-C8-C9-C10 -69°; C8-C9-C10-N11 -67°; C6-C7-N19-N20 -162°	0.51
3	N5-C6-C7-C8 55°; C6-C7-C8-C9 75°; C7-C8-C9-C10 -57°; C8-C9-C10-N11 113°; C6-C7-N19-N20 -179°	1.24
4	N5-C6-C7-C8 66°; C6-C7-C8-C9 -179°; C7-C8-C9-C10 -52°; C8-C9-C10-N11 -58°; C6-C7-N19-N20 63°; hydrogen bond N20-H···N5 2.19 Å	2.98
5	N5-C6-C7-C8 -53°; C6-C7-C8-C9 -79°; C7-C8-C9-C10 54°; C8-C9-C10-N11 -105°; C6-C7-N19-N20 -72°	3.86

**Cc1ocnc1CCCc1ncncn1**

conformer	shape	relative energy (kJ/mol)
1	N5-C6-C7-C8 58°; C6-C7-C8-C9 62°; C7-C8-C9-C10 63°; C8-C9-C10-N11 -116°	0.00
2	N5-C6-C7-C8 -57°; C6-C7-C8-C9 -63°; C7-C8-C9-C10 -67°; C8-C9-C10-N11 104°	0.18
3	N5-C6-C7-C8 -66°; C6-C7-C8-C9 -71°; C7-C8-C9-C10 72°; C8-C9-C10-N11 54°	1.41
4	N5-C6-C7-C8 -67°; C6-C7-C8-C9 -65°; C7-C8-C9-C10 -178°; C8-C9-C10-N11 84°	4.67
5	N5-C6-C7-C8 -64°; C6-C7-C8-C9 -63°; C7-C8-C9-C10 -178°; C8-C9-C10-N11 92°	4.74

**Cc1ocnc1O[C@]12NCCC[C@H]1CCC[C@H]2B(O)O**

conformer	shape	relative energy (kJ/mol)
1	N5-C6-O7-C8 56°; C6-O7-C8-N9 160°; C16-C17-B18-O19 -22°; C17-B18-O19-H40 -177°; C17-B18-O20-H41 3°; O7 on C8 axial; C17 on C8 equatorial; C14 on C13 axial; O7 on C8 equatorial; N9 on C8 axial; C12 on C13 equatorial; B18 on C17 equatorial	0.00
2	N5-C6-O7-C8 -89°; C6-O7-C8-N9 166°; C16-C17-B18-O19 -25°; C17-B18-O19-H40 -178°; C17-B18-O20-H41 3°; O7 on C8 axial; C17 on C8 equatorial; C14 on C13 axial; O7 on C8 equatorial; N9 on C8 axial; C12 on C13 equatorial; B18 on C17 equatorial	4.40
3	N5-C6-O7-C8 -53°; C6-O7-C8-N9 -49°; C16-C17-B18-O19 -90°; C17-B18-O19-H40 -20°; C17-B18-O20-H41 -171°; O7 on C8 axial; C17 on C8 equatorial; C14 on C13 axial; O7 on C8 equatorial; N9 on C8 axial; C12 on C13 equatorial; B18 on C17 equatorial; hydrogen bond N9-H···O20 2.11 Å	8.93
4	N5-C6-O7-C8 -29°; C6-O7-C8-N9 -46°; C16-C17-B18-O19 -156°; C17-B18-O19-H40 -1°; C17-B18-O20-H41 -178°; hydrogen bond O19-H···N5 1.96 Å	16.21

**Cc1ocnc1O[C@]12NCCC[C@H]1CCC[C@@H]2B(O)O**

conformer	shape	relative energy (kJ/mol)
1	N5-C6-O7-C8 -32°; C6-O7-C8-N9 -40°; C16-C17-B18-O19 36°; C17-B18-O19-H40 177°; C17-B18-O20-H41 -1°; O7 on C8 axial; C17 on C8 equatorial; C14 on C13 axial; O7 on C8 equatorial; N9 on C8 axial; C12 on C13 equatorial; B18 on C17 axial	0.00
2	N5-C6-O7-C8 27°; C6-O7-C8-N9 -64°; C16-C17-B18-O19 -138°; C17-B18-O19-H40 -2°; C17-B18-O20-H41 178°; O7 on C8 axial; C17 on C8 equatorial; C14 on C13 axial; O7 on C8 equatorial; N9 on C8 axial; C12 on C13 equatorial; B18 on C17 axial; hydrogen bond N9-H···N5 2.24 Å	1.49
3	N5-C6-O7-C8 76°; C6-O7-C8-N9 -55°; C16-C17-B18-O19 17°; C17-B18-O19-H40 175°; C17-B18-O20-H41 12°; O7 on C8 equatorial; C17 on C8 axial; C14 on C13 equatorial; O7 on C8 axial; N9 on C8 equatorial; C12 on C13 axial; B18 on C17 equatorial; hydrogen bond O20-H···N9 1.87 Å	6.48
4	N5-C6-O7-C8 -83°; C6-O7-C8-N9 -67°; C16-C17-B18-O19 -162°; C17-B18-O19-H40 9°; C17-B18-O20-H41 -13°; O7 on C8 equatorial; C17 on C8 axial; C14 on C13 equatorial; O7 on C8 axial; N9 on C8 equatorial; C12 on C13 axial; B18 on C17 equatorial; hydrogen bond O19-H···N9 1.88 Å	17.82
5	N5-C6-O7-C8 -101°; C6-O7-C8-N9 -61°; C16-C17-B18-O19 -27°; C17-B18-O19-H40 -18°; C17-B18-O20-H41 -2°; O7 on C8 equatorial; C17 on C8 axial; C14 on C13 equatorial; O7 on C8 axial; N9 on C8 equatorial; C12 on C13 axial; B18 on C17 equatorial; hydrogen bond O19-H···N5 2.11 Å	41.71

**Cc1ocnc1O[C@]12NCCC[C@@H]1CCC[C@H]2B(O)O**

conformer	shape	relative energy (kJ/mol)
1	N5-C6-O7-C8 48°; C6-O7-C8-N9 -71°; C16-C17-B18-O19 -30°; C17-B18-O19-H40 -177°; C17-B18-O20-H41 -1°; O7 on C8 axial; C17 on C8 equatorial; C14 on C13 equatorial; O7 on C8 axial; N9 on C8 equatorial; C12 on C13 equatorial; B18 on C17 axial; hydrogen bond N9-H···N5 2.22 Å; hydrogen bond O20-H···N9 1.86 Å	0.00
2	N5-C6-O7-C8 49°; C6-O7-C8-N9 -71°; C16-C17-B18-O19 -26°; C17-B18-O19-H40 -176°; C17-B18-O20-H41 -1°; hydrogen bond N9-H···N5 2.14 Å; hydrogen bond O20-H···N9 1.81 Å	26.12
3	N5-C6-O7-C8 -27°; C6-O7-C8-N9 -47°; C16-C17-B18-O19 21°; C17-B18-O19-H40 -179°; C17-B18-O20-H41 -1°; hydrogen bond O20-H···N5 1.96 Å	37.36
4	N5-C6-O7-C8 39°; C6-O7-C8-N9 -70°; C16-C17-B18-O19 126°; C17-B18-O19-H40 8°; C17-B18-O20-H41 0°; hydrogen bond N9-H···N5 2.20 Å; hydrogen bond O19-H···N9 1.84 Å	45.74

**Cc1ocnc1O[C@]12NCCC[C@@H]1CCC[C@@H]2B(O)O**

conformer	shape	relative energy (kJ/mol)
1	N5-C6-O7-C8 49°; C6-O7-C8-N9 -70°; C16-C17-B18-O19 -14°; C17-B18-O19-H40 -6°; C17-B18-O20-H41 5°; O7 on C8 axial; C17 on C8 equatorial; C14 on C13 equatorial; O7 on C8 axial; N9 on C8 equatorial; C12 on C13 equatorial; B18 on C17 equatorial; hydrogen bond N9-H···N5 2.21 Å	0.00
2	N5-C6-O7-C8 -110°; C6-O7-C8-N9 -82°; C16-C17-B18-O19 -11°; C17-B18-O19-H40 175°; C17-B18-O20-H41 -3°; O7 on C8 axial; C17 on C8 equatorial; C14 on C13 equatorial; O7 on C8 axial; N9 on C8 equatorial; C12 on C13 equatorial; B18 on C17 equatorial	10.67
3	N5-C6-O7-C8 -53°; C6-O7-C8-N9 -52°; C16-C17-B18-O19 -179°; C17-B18-O19-H40 -176°; C17-B18-O20-H41 174°; O7 on C8 axial; C17 on C8 equatorial; C14 on C13 equatorial; O7 on C8 axial; N9 on C8 equatorial; C12 on C13 equatorial; B18 on C17 equatorial; hydrogen bond N9-H···O19 2.08 Å	13.23